Electron affinities of radicals (computed, isolated molecules, 298.15 K, from a machine-learned potential, ±0.5 kcal/mol)

radical: anion; electron affinity (kcal/mol)
O=C1[CH]C(CO)CN1S: O=C1[CH-]C(CO)CN1S; 49.0
[O]CC1CC(=O)N(S)C1: O=C1CC(C[O-])CN1S; 57.0
O=C1CC(CO)CN1[S]: O=C1CC(CO)CN1[S-]; 51.0
[O]N1CC(Cl)CC1=O: O=C1CC(Cl)CN1[O-]; 45.0